**Conformers, computed (isolated molecules, atoms numbered as in the SMILES, hydrogens last, ±0.004 eV)**

N#CCNS(=O)(=O)c1cccc([N+](=O)[O-])c1:

conformer,shape,ΔE (eV)
1,C2-C3-N4-S5 83°; C3-N4-S5-O6 49°; N4-S5-C8-C9 -80°; C11-C12-N13-O14 -1°,0.000
2,C2-C3-N4-S5 -81°; C3-N4-S5-O6 -48°; N4-S5-C8-C9 -104°; C11-C12-N13-O14 178°,0.001
3,C2-C3-N4-S5 -76°; C3-N4-S5-O6 -14°; N4-S5-C8-C9 -96°; C11-C12-N13-O14 179°,0.061
4,C2-C3-N4-S5 74°; C3-N4-S5-O6 149°; N4-S5-C8-C9 103°; C11-C12-N13-O14 4°,0.061
5,C2-C3-N4-S5 170°; C3-N4-S5-O6 158°; N4-S5-C8-C9 -76°; C11-C12-N13-O14 -3°,0.101

N#Cc1cccc(S(=O)(=O)NCC(F)(F)F)c1:

conformer,shape,ΔE (eV)
1,C6-C7-S8-O9 33°; C7-S8-N11-C12 -80°; S8-N11-C12-C13 107°; N11-C12-C13-F14 56°,0.000
2,C6-C7-S8-O9 146°; C7-S8-N11-C12 84°; S8-N11-C12-C13 -104°; N11-C12-C13-F14 -175°,0.000
3,C6-C7-S8-O9 -163°; C7-S8-N11-C12 92°; S8-N11-C12-C13 112°; N11-C12-C13-F14 176°,0.065